## Isomers of C11H14BNO5 (calculated, isolated molecules, 298.15 K, ±3 kJ/mol)

isomer: enthalpy above the lowest of these (kJ/mol)
C=C(c1cccc(C=O)c1B(O)O)[C@H](CO)NO: 150
COB(O)c1ccc(C(=O)CC=O)c(CO)c1N: 0